Bonds broken and formed, calculated (gas phase, 298.15 K, bond dissociation enthalpies in kcal/mol, from a machine-learned potential, ±0.5 kcal/mol):

COC(C)=NCN + methane, C → CCC(=NCN)OC + hydrogen, [H][H]; broken C-H in COC(C)=NCN 95.5, C-H in methane, C 104.7; formed C-C in CCC(=NCN)OC 82.6, H-H in hydrogen, [H][H] 104.1; ΔH 200.2 - 186.7 = 13.5 kcal/mol